Bond dissociation enthalpy by substituent (calculated, isolated molecules, 298.15 K, from a machine-learned potential, ±0.5 kcal/mol)

substituent         molecule                 product                          bond dissociation enthalpy (kcal/mol)
cyanomethyl         C=Cc1ccc(CC#N)o1         C=Cc1c[c]c(CC#N)o1 + [H]         119.3
tert-butyl          C=Cc1ccc(C(C)(C)C)o1     C=Cc1c[c]c(C(C)(C)C)o1 + [H]     119.6
cyclopropyl         C=Cc1ccc(C2CC2)o1        C=Cc1c[c]c(C2CC2)o1 + [H]        119.7
aminomethyl         C=Cc1ccc(CN)o1           C=Cc1c[c]c(CN)o1 + [H]           119.8
H                   C=Cc1ccco1               C=Cc1c[c]co1 + [H]               119.9
formyl              C=Cc1ccc(C=O)o1          C=Cc1c[c]c(C=O)o1 + [H]          120.5
carboxy             C=Cc1ccc(C(=O)O)o1       C=Cc1c[c]c(C(=O)O)o1 + [H]       120.8
phosphono           C=Cc1ccc(P(=O)(O)O)o1    C=Cc1c[c]c(P(=O)(O)O)o1 + [H]    121.0
dimethylphosphoryl  C=Cc1ccc(P(C)(C)=O)o1    C=Cc1c[c]c(P(C)(C)=O)o1 + [H]    121.2
methylsulfonyloxy   C=Cc1ccc(OS(C)(=O)=O)o1  C=Cc1c[c]c(OS(C)(=O)=O)o1 + [H]  121.9
mercapto            C=Cc1ccc(S)o1            C=Cc1c[c]c(S)o1 + [H]            122.1
phosphonooxy        C=Cc1ccc(OP(=O)(O)O)o1   C=Cc1c[c]c(OP(=O)(O)O)o1 + [H]   122.3

substituent     molecule                     product                             bond dissociation enthalpy (kcal/mol)
2-thienyl       CC(=O)Oc1cccc(Cc2cccs2)c1    CC(=O)Oc1c[c]ccc1 + [CH2]c1cccs1    88.6
propynyl        CC#CCc1cccc(OC(C)=O)c1       [CH2]C#CC + CC(=O)Oc1c[c]ccc1       90.5
amino           CC(=O)Oc1cccc(CN)c1          CC(=O)Oc1c[c]ccc1 + [CH2]N          95.7
acetyl          CC(=O)Cc1cccc(OC(C)=O)c1     [CH2]C(C)=O + CC(=O)Oc1c[c]ccc1     97.8
ethyl           CCCc1cccc(OC(C)=O)c1         [CH2]CC + CC(=O)Oc1c[c]ccc1         103.4
H               CC(=O)Oc1cccc(C)c1           CC(=O)Oc1c[c]ccc1 + [CH3]           103.5
2-oxopropyl     CC(=O)CCc1cccc(OC(C)=O)c1    [CH2]CC(C)=O + CC(=O)Oc1c[c]ccc1    104.0
cyanomethyl     CC(=O)Oc1cccc(CCC#N)c1       CC(=O)Oc1c[c]ccc1 + [CH2]CC#N       104.3
carboxymethyl   CC(=O)Oc1cccc(CCC(=O)O)c1    CC(=O)Oc1c[c]ccc1 + [CH2]CC(=O)O    104.9
hydroxymethyl   CC(=O)Oc1cccc(CCO)c1         CC(=O)Oc1c[c]ccc1 + [CH2]CO         105.3
benzyl          CC(=O)Oc1cccc(CCc2ccccc2)c1  CC(=O)Oc1c[c]ccc1 + [CH2]Cc1ccccc1  105.6
2-hydroxyethyl  CC(=O)Oc1cccc(CCCO)c1        CC(=O)Oc1c[c]ccc1 + [CH2]CCO        106.0

substituent   molecule                product                          bond dissociation enthalpy (kcal/mol)
allyl         C=CCCC(CC=O)C(C)(C)C    C=CCCC([CH]C=O)C(C)(C)C + [H]    88.5
chloromethyl  CC(C)(C)C(CC=O)CCCl     CC(C)(C)C([CH]C=O)CCCl + [H]     88.7
H             CC(CC=O)C(C)(C)C        CC([CH]C=O)C(C)(C)C + [H]        89.5
formyl        CC(C)(C)C(CC=O)CC=O     CC(C)(C)C([CH]C=O)CC=O + [H]     89.6
propynyl      CC#CCC(CC=O)C(C)(C)C    CC#CCC([CH]C=O)C(C)(C)C + [H]    89.8
carboxy       CC(C)(C)C(CC=O)CC(=O)O  CC(C)(C)C([CH]C=O)CC(=O)O + [H]  90.6